## Vibrations (computed, gas phase, harmonic)

### O=C(O)[C@]1(CN[C@H]2CCC[C@@H](CCO)O2)CCC[C@H]2OCC[C@@H]2S1, C17H29NO5S

Vibrational wavenumbers, cm⁻¹: 6, 24, 32, 42, 46, 58, 87, 103, 105, 122, 134, 143, 172, 186, 216, 225, 229, 250, 265, 268, 287, 301, 309, 330, 351, 363, 385, 423, 436, 451, 467, 482, 496, 504, 528, 554, 574, 594, 612, 625, 653, 670, 717, 749, 761, 809, 811, 831, 856, 875, 882, 891, 898, 922, 933, 938, 946, 961, 965, 994, 1025, 1028, 1037, 1049, 1052, 1056, 1069, 1080, 1100, 1107, 1115, 1124, 1126, 1134, 1148, 1170, 1175, 1185, 1204, 1215, 1218, 1227, 1232, 1248, 1258, 1263, 1269, 1273, 1289, 1290, 1307, 1315, 1321, 1326, 1341, 1347, 1354, 1358, 1368, 1375, 1378, 1384, 1390, 1394, 1401, 1404, 1408, 1413, 1424, 1431, 1460, 1466, 1478, 1485, 1490, 1492, 1496, 1500, 1502, 1513, 1515, 1523, 1529, 1799, 2939, 2985, 2994, 3010, 3018, 3019, 3030, 3040, 3043, 3048, 3054, 3055, 3066, 3067, 3068, 3075, 3080, 3084, 3094, 3095, 3097, 3106, 3111, 3118, 3133, 3134, 3561, 3767, 3853
Zero-point energy: 12.587 eV
Entropy at 298.15 K (vibrations below 60 cm^-1 counted as 60): 683.3 J/(mol K)
Rotational constants (GHz): 0.313, 0.125, 0.106

### C=C[C@H](O/C=C/C(N)=O)c1ccc([N+](=O)[O-])cc1, C12H12N2O4

Vibrational wavenumbers, cm⁻¹: 23, 28, 45, 56, 60, 82, 100, 151, 161, 177, 206, 232, 249, 266, 325, 353, 362, 392, 415, 453, 500, 522, 530, 551, 585, 635, 648, 676, 699, 721, 742, 767, 824, 835, 853, 870, 884, 954, 958, 972, 986, 1000, 1001, 1011, 1025, 1034, 1090, 1122, 1134, 1177, 1195, 1217, 1222, 1281, 1301, 1314, 1326, 1340, 1344, 1363, 1386, 1410, 1444, 1464, 1533, 1587, 1628, 1649, 1656, 1677, 1696, 1759, 3034, 3148, 3173, 3180, 3204, 3207, 3215, 3235, 3235, 3244, 3607, 3745
Zero-point energy: 6.228 eV
Entropy at 298.15 K (vibrations below 60 cm^-1 counted as 60): 562.5 J/(mol K)
Rotational constants (GHz): 0.501, 0.247, 0.188

### C[C@H](F)c1ccc(C#N)cc1, C9H8FN

Vibrational wavenumbers, cm⁻¹: 34, 74, 130, 179, 218, 258, 293, 356, 405, 437, 489, 530, 558, 572, 652, 700, 743, 814, 849, 862, 918, 977, 995, 1038, 1043, 1113, 1130, 1142, 1198, 1220, 1243, 1314, 1335, 1362, 1383, 1414, 1441, 1491, 1503, 1550, 1614, 1664, 2282, 3050, 3059, 3136, 3143, 3178, 3204, 3211, 3222
Zero-point energy: 4.012 eV
Entropy at 298.15 K (vibrations below 60 cm^-1 counted as 60): 408.6 J/(mol K)
Rotational constants (GHz): 3.419, 0.555, 0.504

### CC/C=C/C(C)=O, C6H10O

Vibrational wavenumbers, cm⁻¹: 67, 138, 149, 155, 208, 259, 288, 465, 497, 548, 589, 739, 828, 854, 910, 1011, 1013, 1042, 1048, 1110, 1122, 1281, 1291, 1297, 1336, 1388, 1398, 1424, 1477, 1480, 1489, 1509, 1515, 1694, 1735, 3024, 3046, 3049, 3052, 3120, 3121, 3127, 3155, 3166, 3190
Zero-point energy: 3.993 eV
Entropy at 298.15 K (vibrations below 60 cm^-1 counted as 60): 373.1 J/(mol K)
Rotational constants (GHz): 6.079, 1.280, 1.078